## Acidities, calculated (isolated molecules, 298.15 K, ±2 kJ/mol)

### NC(=O)n1cncn1

ion formed         atom  deprotonation enthalpy (kJ/mol)
[NH-]C(=O)n1cncn1  N     1443

### C=Cc1ccnc2c(O)onc12

ion formed              atom  deprotonation enthalpy (kJ/mol)
C=Cc1ccnc2c([O-])onc12  O     1324

### FC(F)C1C=CCCC1S

ion formed          atom  deprotonation enthalpy (kJ/mol)
FC(F)C1C=CCCC1[S-]  S     1434

### CC1CCCCC(O)C1

ion formed        atom  deprotonation enthalpy (kJ/mol)
CC1CCCCC([O-])C1  O     1562